# Conformers, computed (isolated molecules, atoms numbered as in the SMILES, hydrogens last, from a machine-learned potential, ±0.4 kJ/mol)

## CS/C=C\C=N\OC(F)(F)F

conformer: shape, relative energy (kJ/mol)
1: C1-S2-C3-C4 162°; C3-C4-C5-N6 176°; C5-N6-O7-C8 180°; N6-O7-C8-F9 61°, 0.00
2: C1-S2-C3-C4 -180°; C3-C4-C5-N6 180°; C5-N6-O7-C8 179°; N6-O7-C8-F9 61°, 0.24
3: C1-S2-C3-C4 -180°; C3-C4-C5-N6 0°; C5-N6-O7-C8 -180°; N6-O7-C8-F9 -180°, 2.60

## CN[C@@H]1NCCC[C@@]1(C(C)=O)C(=O)C[C@]1(Br)C[C@]2(C)C[C@@H]2CN1

1: C1-N2-C3-N4 -69°; C7-C8-C9-C10 36°; C7-C8-C12-O13 45°; C8-C12-C14-C15 144°; C12-C14-C15-Br16 -61°; hydrogen bond N2-H···O11 2.08 Å; hydrogen bond N23-H···O13 1.98 Å, 0.00
2: C1-N2-C3-N4 -67°; C7-C8-C9-C10 27°; C7-C8-C12-O13 16°; C8-C12-C14-C15 110°; C12-C14-C15-Br16 175°; hydrogen bond N2-H···O11 2.14 Å, 16.54
3: C1-N2-C3-N4 -58°; C7-C8-C9-C10 -18°; C7-C8-C12-O13 121°; C8-C12-C14-C15 -155°; C12-C14-C15-Br16 -180°; hydrogen bond N23-H···O13 2.09 Å, 34.18

## C=C/C=C(/C(=O)NC(C)=O)c1ccc(N)cc1

1: C1-C2-C3-C4 -178°; C3-C4-C5-O6 139°; C4-C5-N7-C8 174°; C5-N7-C8-C9 -3°; C3-C4-C11-C12 55°, 0.00
2: C1-C2-C3-C4 177°; C3-C4-C5-O6 -137°; C4-C5-N7-C8 -174°; C5-N7-C8-C9 4°; C3-C4-C11-C12 128°, 0.45
3: C1-C2-C3-C4 26°; C3-C4-C5-O6 7°; C4-C5-N7-C8 -179°; C5-N7-C8-C9 1°; C3-C4-C11-C12 68°, 4.83
4: C1-C2-C3-C4 177°; C3-C4-C5-O6 -39°; C4-C5-N7-C8 -33°; C5-N7-C8-C9 179°; C3-C4-C11-C12 129°, 10.48
5: C1-C2-C3-C4 179°; C3-C4-C5-O6 -1°; C4-C5-N7-C8 -177°; C5-N7-C8-C9 -177°; C3-C4-C11-C12 90°, 12.95

## CSCCc1ccc(C#N)cc1

1: C1-S2-C3-C4 91°; S2-C3-C4-C5 -63°; C3-C4-C5-C6 -78°, 0.00
2: C1-S2-C3-C4 -71°; S2-C3-C4-C5 -179°; C3-C4-C5-C6 88°, 1.43
3: C1-S2-C3-C4 -180°; S2-C3-C4-C5 180°; C3-C4-C5-C6 89°, 2.20
4: C1-S2-C3-C4 71°; S2-C3-C4-C5 65°; C3-C4-C5-C6 -95°, 2.31